Reaction enthalpies from bond strengths, computed (gas phase, 298.15 K, bond dissociation enthalpies in kcal/mol, ±0.6 kcal/mol)

CN(C=C[N+](=O)[O-])C[N+](=O)[O-] + ClCl (chlorine) → CN(C=C[N+](=O)[O-])C(Cl)[N+](=O)[O-] + Cl (hydrogen chloride); broken C-H in CN(C=C[N+](=O)[O-])C[N+](=O)[O-] 91.9, Cl-Cl in ClCl (chlorine) 57.8; formed C-Cl in CN(C=C[N+](=O)[O-])C(Cl)[N+](=O)[O-] 69.3, H-Cl in Cl (hydrogen chloride) 103.0; ΔH 149.7 - 172.3 = -22.6 kcal/mol